Bonds broken and formed, calculated (isolated molecules, 298.15 K, bond dissociation enthalpies in kJ/mol, ±2 kJ/mol)

O=CCOC(=O)CC1CC1 + methane (C) → propanal (CCC=O) + carboxymethylcyclopropane (O=C(O)CC1CC1); broken C-O in O=CCOC(=O)CC1CC1 335, C-H in methane (C) 438; formed C-C in propanal (CCC=O) 349, O-H in carboxymethylcyclopropane (O=C(O)CC1CC1) 458; ΔH 773 - 807 = -34 kJ/mol